# Isomers, computed (gas phase, 298.15 K)

## C6H14BNO2 (±0.8 kJ/mol)

| isomer | ΔH relative to the lowest isomer listed (kJ/mol) |
| --- | --- |
| C[C@]1(B(O)O)CCC[C@@H]1N | 4.6 |
| C[C@]1(B(O)O)CCC[C@H]1N | 0.0 |

## C13H21N5O4S (±4 kJ/mol)

| isomer | ΔH relative to the lowest isomer listed (kJ/mol) |
| --- | --- |
| COC(=O)CN(C)[C@H]1C[C@H](S(=O)(=O)c2nnn[nH]2)C[C@@H]2CC[C@@H]21 | 156.1 |
| O=C(O)c1nsc(OC[C@H](O)[C@H]2CNN[C@@H]3CCCN[C@H]3C2)n1 | 0.0 |

## C11H10N2O2 (±1 kJ/mol)

| isomer | ΔH relative to the lowest isomer listed (kJ/mol) |
| --- | --- |
| CC#C/C=N/Cc1ccc([N+](=O)[O-])cc1 | 1.6 |
| CC#C/C=N\Cc1ccc([N+](=O)[O-])cc1 | 0.0 |

## C9H11NO4S2 (±3 kJ/mol)

| isomer | ΔH relative to the lowest isomer listed (kJ/mol) |
| --- | --- |
| C=Cc1ccc(S(C)(=O)=O)c(S(N)(=O)=O)c1 | 108.9 |
| COC(=O)CNS(=O)(=O)c1cccc(S)c1 | 39.5 |
| CSCNS(=O)(=O)c1cccc(C(=O)O)c1 | 0.2 |
| CSc1cccc(S(=O)(=O)NCC(=O)O)c1 | 0.0 |

## C9H12O4S (±1 kJ/mol)

| isomer | ΔH relative to the lowest isomer listed (kJ/mol) |
| --- | --- |
| CC(=O)O[C@H](O)[C@H](O)Cc1cccs1 | 2.0 |
| CC(=O)O[C@H](O)[C@@H](O)Cc1cccs1 | 0.0 |

## C10H10ClNO2 (±3 kJ/mol)

| isomer | ΔH relative to the lowest isomer listed (kJ/mol) |
| --- | --- |
| O=[N+]([O-])c1ccc(C/C=C/CCl)cc1 | 348.2 |
| C/C(=C/CCl)c1ccc([N+](=O)[O-])cc1 | 334.7 |
| N=C(CC=O)OCc1ccc(Cl)cc1 | 108.5 |
| CC(=O)Nc1cccc(C(=O)CCl)c1 | 5.9 |
| Nc1ccc(C(=O)CCC(=O)Cl)cc1 | 0.0 |

## C8H14O4S (±1 kJ/mol)

| isomer | ΔH relative to the lowest isomer listed (kJ/mol) |
| --- | --- |
| CC(C)[C@H]1COC(=O)[C@H]1S(C)(=O)=O | 7.2 |
| CC(C)[C@H]1COC(=O)[C@@H]1S(C)(=O)=O | 0.0 |

## C13H22O (±3 kJ/mol)

| isomer | ΔH relative to the lowest isomer listed (kJ/mol) |
| --- | --- |
| C=C[C@H](COC)C[C@@H](C=C)C1CCC1 | 298.1 |
| C=C[C@H](OC/C=C/C(C)(C)C)C1CC1 | 274.2 |
| C1CO[C@H]2CCCC[C@H]2[C@@H]2CC[C@H]2C1 | 124.2 |
| C1CCO[C@H]2[C@H](CC1)C[C@@H]1CCC[C@@H]12 | 72.1 |
| C1CC[C@H]2[C@H](C1)CC[C@H]1COCC[C@@H]12 | 9.0 |
| C1CC[C@H]2[C@H](C1)CO[C@H]1CCCC[C@H]21 | 0.0 |